Conformers of CC(=O)C[SiH2]c1ccco1 (computed, isolated molecules, atoms numbered as in the SMILES, hydrogens last, machine-learned potential, ±0.1 kcal/mol):

| conformer | shape | energy above the lowest (kcal/mol) |
| --- | --- | --- |
| 1 | C1-C2-C4-Si5 94°; C2-C4-Si5-C6 -57°; C4-Si5-C6-C7 115° | 0.00 |
| 2 | C1-C2-C4-Si5 84°; C2-C4-Si5-C6 63°; C4-Si5-C6-C7 -8° | 0.33 |
| 3 | C1-C2-C4-Si5 95°; C2-C4-Si5-C6 -55°; C4-Si5-C6-C7 -103° | 0.67 |
| 4 | C1-C2-C4-Si5 93°; C2-C4-Si5-C6 -172°; C4-Si5-C6-C7 -124° | 1.01 |